## Vibrations (computed, isolated molecules, harmonic)

### C=C/C=C/COC(C)=O, C7H10O2

Harmonic vibrations (cm^-1): 43, 54, 70, 99, 158, 183, 206, 308, 339, 428, 478, 528, 610, 640, 689, 850, 860, 928, 946, 981, 988, 1016, 1036, 1059, 1073, 1123, 1210, 1266, 1290, 1306, 1325, 1335, 1398, 1417, 1460, 1482, 1488, 1491, 1653, 1711, 1796, 3067, 3076, 3139, 3140, 3144, 3149, 3163, 3174, 3182, 3245
Zero-point energy: 411 kJ/mol
Entropy at 298.15 K (vibrations below 60 cm^-1 counted as 60): 422.2 J/(mol K)
Rotational constants (GHz): 4.681, 0.599, 0.594

### CC(=O)[C@@H]1CC[C@@H]2CCC[C@]2(P(C)C)C1, C13H23OP

Harmonic vibrations (cm^-1): 15, 41, 65, 76, 112, 140, 151, 166, 187, 196, 211, 232, 252, 256, 292, 325, 351, 359, 388, 414, 455, 474, 575, 590, 599, 630, 686, 712, 726, 788, 810, 825, 846, 868, 880, 890, 898, 922, 929, 942, 951, 962, 974, 1017, 1038, 1043, 1053, 1056, 1079, 1111, 1137, 1164, 1172, 1206, 1222, 1233, 1248, 1277, 1296, 1306, 1312, 1316, 1322, 1330, 1341, 1346, 1363, 1371, 1378, 1388, 1397, 1419, 1465, 1468, 1472, 1477, 1481, 1483, 1490, 1490, 1496, 1502, 1513, 1522, 1767, 3013, 3015, 3028, 3028, 3029, 3031, 3042, 3047, 3048, 3052, 3054, 3059, 3068, 3088, 3093, 3099, 3112, 3112, 3113, 3117, 3122, 3129, 3161
Zero-point energy: 888 kJ/mol
Entropy at 298.15 K (vibrations below 60 cm^-1 counted as 60): 540.5 J/(mol K)
Rotational constants (GHz): 0.728, 0.426, 0.346

### CC(=O)[C@@H]1CC[C@H]2CCC[C@@]2(P(C)C)C1, C13H23OP

Harmonic vibrations (cm^-1): 34, 58, 71, 85, 106, 127, 138, 186, 192, 212, 225, 228, 258, 273, 284, 300, 328, 340, 370, 381, 463, 498, 570, 600, 645, 673, 698, 700, 725, 769, 797, 824, 830, 857, 870, 897, 903, 911, 920, 947, 962, 973, 976, 1005, 1017, 1051, 1062, 1075, 1107, 1125, 1134, 1149, 1174, 1196, 1234, 1238, 1250, 1260, 1291, 1302, 1311, 1319, 1323, 1329, 1335, 1342, 1348, 1369, 1376, 1387, 1396, 1412, 1466, 1468, 1472, 1480, 1481, 1484, 1488, 1490, 1491, 1500, 1504, 1518, 1769, 3015, 3019, 3026, 3029, 3031, 3039, 3040, 3040, 3042, 3053, 3066, 3069, 3072, 3076, 3090, 3096, 3110, 3113, 3116, 3119, 3121, 3127, 3160
Zero-point energy: 888 kJ/mol
Entropy at 298.15 K (vibrations below 60 cm^-1 counted as 60): 540.1 J/(mol K)
Rotational constants (GHz): 0.761, 0.406, 0.328

### CP(C)c1ccc([S@@](C)=O)[nH]1, C7H12NOPS

Harmonic vibrations (cm^-1): 26, 42, 88, 91, 129, 192, 203, 210, 235, 255, 268, 315, 337, 371, 393, 434, 550, 599, 638, 684, 688, 695, 721, 793, 829, 872, 891, 914, 947, 956, 966, 969, 977, 1052, 1086, 1122, 1241, 1259, 1319, 1330, 1334, 1386, 1446, 1450, 1454, 1464, 1466, 1469, 1478, 1482, 1560, 3027, 3029, 3043, 3111, 3113, 3132, 3132, 3154, 3159, 3245, 3259, 3608
Zero-point energy: 477 kJ/mol
Entropy at 298.15 K (vibrations below 60 cm^-1 counted as 60): 475.4 J/(mol K)
Rotational constants (GHz): 1.611, 0.462, 0.420

### C1NC[C@@H]2OCSC[C@H]2O1, C6H11NO2S

Harmonic vibrations (cm^-1): 115, 150, 239, 298, 305, 339, 360, 400, 445, 460, 513, 562, 614, 729, 770, 801, 852, 923, 949, 972, 1014, 1033, 1066, 1102, 1117, 1134, 1142, 1167, 1182, 1222, 1240, 1266, 1281, 1320, 1320, 1331, 1344, 1369, 1392, 1418, 1443, 1475, 1478, 1483, 1513, 1524, 2916, 2967, 2990, 3005, 3014, 3056, 3108, 3124, 3125, 3138, 3547
Zero-point energy: 468 kJ/mol
Entropy at 298.15 K (vibrations below 60 cm^-1 counted as 60): 376.8 J/(mol K)
Rotational constants (GHz): 2.413, 0.872, 0.677